# Vibrations of C=C(C)C[C@@H](OC(C)=O)B(O)O, C7H13BO4, computed (isolated molecules, harmonic)

Frequencies (harmonic, cm-1): 32, 45, 52, 81, 89, 110, 152, 177, 198, 237, 258, 280, 379, 407, 419, 463, 480, 552, 578, 620, 639, 696, 727, 756, 786, 837, 910, 926, 962, 984, 1005, 1032, 1043, 1054, 1072, 1075, 1103, 1127, 1184, 1283, 1299, 1326, 1333, 1372, 1414, 1417, 1426, 1453, 1458, 1481, 1489, 1490, 1496, 1506, 1707, 1758, 3028, 3039, 3056, 3067, 3086, 3110, 3128, 3146, 3146, 3182, 3239, 3728, 3847
Zero-point energy: 128.7 kcal/mol
Entropy at 298.15 K (vibrations below 60 cm^-1 counted as 60): 492.3 J/(mol K)
Rotational constants (GHz): 1.312, 0.595, 0.485